**Computed bond dissociation enthalpies (isolated molecules, 298.15 K, some bonds left out, ±2 kJ/mol)**

CN(C)C1CCN=N1

| bond | radicals formed | bond dissociation enthalpy (kJ/mol) |
| --- | --- | --- |
| C-N | [CH3] (methyl radical) + C[N]C1CCN=N1 | 328.1 |
| C-N | C[N]C + [CH]1CCN=N1 | 281.3 |
| C-H | [CH2]N(C)C1CCN=N1 + [H] (hydrogen atom) | 390.4 |
| C-H | CN(C)[C]1CCN=N1 + [H] (hydrogen atom) | 306.5 |
| C-H | CN(C)C1[CH]CN=N1 + [H] (hydrogen atom) | 411.6 |
| C-H | CN(C)C1C[CH]N=N1 + [H] (hydrogen atom) | 361.2 |

COC1CCN(C=O)CC1

| bond | radicals formed | bond dissociation enthalpy (kJ/mol) |
| --- | --- | --- |
| C-O | [CH3] (methyl radical) + [O]C1CCN(C=O)CC1 | 352.7 |
| C-O | C[O] (methoxy radical) + O=CN1CC[CH]CC1 | 362.6 |
| C-N | COC1CC[N]CC1 + [CH]=O (formyl radical) | 397.5 |
| C-H | [CH2]OC1CCN(C=O)CC1 + [H] (hydrogen atom) | 399.6 |
| C-H | CO[C]1CCN(C=O)CC1 + [H] (hydrogen atom) | 398.6 |
| C-H | COC1[CH]CN(C=O)CC1 + [H] (hydrogen atom) | 422.7 |
| C-H | COC1C[CH]N(C=O)CC1 + [H] (hydrogen atom) | 391.8 |
| C-H | COC1CCN([C]=O)CC1 + [H] (hydrogen atom) | 394.0 |

OB(O)C1CCSCO1

| bond | radicals formed | bond dissociation enthalpy (kJ/mol) |
| --- | --- | --- |
| B-O | [OH] (hydroxyl radical) + O[B]C1CCSCO1 | 632.9 |
| O-H | [O]B(O)C1CCSCO1 + [H] (hydrogen atom) | 478.4 |
| C-H | OB(O)C1[CH]CSCO1 + [H] (hydrogen atom) | 418.1 |
| C-H | OB(O)C1C[CH]SCO1 + [H] (hydrogen atom) | 393.6 |
| C-H | OB(O)C1CCS[CH]O1 + [H] (hydrogen atom) | 387.5 |

N#CC(O)Cc1ccc(N)cc1

| bond | radicals formed | bond dissociation enthalpy (kJ/mol) |
| --- | --- | --- |
| C-C | [C]#N + Nc1ccc(C[CH]O)cc1 | 479.0 |
| C-O | N#C[CH]Cc1ccc(N)cc1 + [OH] (hydroxyl radical) | 362.7 |
| C-C | N#C[CH]O + [CH2]c1ccc(N)cc1 | 281.9 |
| C-C | [CH2]C(O)C#N + Nc1cc[c]cc1 | 449.0 |
| C-N | N#CC(O)Cc1cc[c]cc1 + [NH2] (amino radical) | 438.6 |
| C-H | N#C[C](O)Cc1ccc(N)cc1 + [H] (hydrogen atom) | 364.6 |
| O-H | N#CC([O])Cc1ccc(N)cc1 + [H] (hydrogen atom) | 454.2 |
| C-H | N#CC(O)[CH]c1ccc(N)cc1 + [H] (hydrogen atom) | 381.4 |
| C-H | N#CC(O)Cc1[c]cc(N)cc1 + [H] (hydrogen atom) | 473.4 |
| C-H | N#CC(O)Cc1c[c]c(N)cc1 + [H] (hydrogen atom) | 474.7 |
| N-H | N#CC(O)Cc1ccc([NH])cc1 + [H] (hydrogen atom) | 383.6 |

CN(C)c1cccc(C(N)=O)c1

| bond | radicals formed | bond dissociation enthalpy (kJ/mol) |
| --- | --- | --- |
| C-N | [CH3] (methyl radical) + C[N]c1cccc(C(N)=O)c1 | 295.0 |
| C-N | C[N]C + NC(=O)c1c[c]ccc1 | 399.4 |
| C-C | CN(C)c1c[c]ccc1 + N[C]=O | 422.3 |
| C-N | CN(C)c1cccc([C]=O)c1 + [NH2] (amino radical) | 410.0 |
| C-H | [CH2]N(C)c1cccc(C(N)=O)c1 + [H] (hydrogen atom) | 376.9 |
| C-H | CN(C)c1[c]ccc(C(N)=O)c1 + [H] (hydrogen atom) | 466.2 |
| C-H | CN(C)c1c[c]cc(C(N)=O)c1 + [H] (hydrogen atom) | 470.2 |
| C-H | CN(C)c1cc[c]c(C(N)=O)c1 + [H] (hydrogen atom) | 468.4 |
| N-H | CN(C)c1cccc(C([NH])=O)c1 + [H] (hydrogen atom) | 461.9 |
| C-H | CN(C)c1[c]c(C(N)=O)ccc1 + [H] (hydrogen atom) | 462.1 |

O=c1ccoc(-c2ccco2)c1

| bond | radicals formed | bond dissociation enthalpy (kJ/mol) |
| --- | --- | --- |
| C-C | O=c1c[c]occ1 + [c]1ccco1 | 537.1 |
| C-H | O=c1[c]coc(-c2ccco2)c1 + [H] (hydrogen atom) | 487.8 |
| C-H | O=c1c[c]oc(-c2ccco2)c1 + [H] (hydrogen atom) | 472.1 |
| C-H | O=c1ccoc(-c2[c]cco2)c1 + [H] (hydrogen atom) | 505.8 |
| C-H | O=c1ccoc(-c2c[c]co2)c1 + [H] (hydrogen atom) | 503.6 |
| C-H | O=c1ccoc(-c2cc[c]o2)c1 + [H] (hydrogen atom) | 503.9 |
| C-H | O=c1[c]c(-c2ccco2)occ1 + [H] (hydrogen atom) | 491.0 |

C=CC(OCC=CCC#N)OC(C)=O

| bond | radicals formed | bond dissociation enthalpy (kJ/mol) |
| --- | --- | --- |
| C-C | [CH]=C (vinyl radical) + CC(=O)O[CH]OCC=CCC#N | 428.4 |
| C-O | C=C[CH]OC(C)=O + N#CCC=CC[O] | 317.2 |
| C-O | C=CC([O])OC(C)=O + [CH2]C=CCC#N | 305.1 |
| C-C | [CH2]OC(C=C)OC(C)=O + [CH]=CCC#N | 424.7 |
| C-C | [CH]=CCOC(C=C)OC(C)=O + [CH2]C#N | 400.9 |
| C-C | [CH2]C=CCOC(C=C)OC(C)=O + [C]#N | 451.0 |
| C-O | C=C[CH]OCC=CCC#N + CC([O])=O | 324.4 |
| C-O | C=CC([O])OCC=CCC#N + C[C]=O (acetyl radical) | 415.8 |
| C-C | C=CC(O[C]=O)OCC=CCC#N + [CH3] (methyl radical) | 397.9 |
| C-H | [CH]=CC(OCC=CCC#N)OC(C)=O + [H] (hydrogen atom) | 467.8 |
| C-H | C=[C]C(OCC=CCC#N)OC(C)=O + [H] (hydrogen atom) | 466.9 |
| C-H | C=C[C](OCC=CCC#N)OC(C)=O + [H] (hydrogen atom) | 371.0 |
| C-H | C=CC(O[CH]C=CCC#N)OC(C)=O + [H] (hydrogen atom) | 348.8 |
| C-H | C=CC(OC[C]=CCC#N)OC(C)=O + [H] (hydrogen atom) | 460.7 |
| C-H | C=CC(OCC=[C]CC#N)OC(C)=O + [H] (hydrogen atom) | 462.9 |
| C-H | C=CC(OCC=C[CH]C#N)OC(C)=O + [H] (hydrogen atom) | 343.2 |
| C-H | [CH2]C(=O)OC(C=C)OCC=CCC#N + [H] (hydrogen atom) | 413.3 |

COC(=O)c1ccc2ccc(C3CC3)cc2n1

| bond | radicals formed | bond dissociation enthalpy (kJ/mol) |
| --- | --- | --- |
| C-O | [CH3] (methyl radical) + [O]C(=O)c1ccc2ccc(C3CC3)cc2n1 | 364.9 |
| C-O | C[O] (methoxy radical) + O=[C]c1ccc2ccc(C3CC3)cc2n1 | 419.1 |
| C-C | CO[C]=O + [c]1ccc2ccc(C3CC3)cc2n1 | 414.7 |
| C-C | COC(=O)c1ccc2cc[c]cc2n1 + [CH]1CC1 | 474.2 |
| C-H | [CH2]OC(=O)c1ccc2ccc(C3CC3)cc2n1 + [H] (hydrogen atom) | 414.3 |
| C-H | COC(=O)c1[c]cc2ccc(C3CC3)cc2n1 + [H] (hydrogen atom) | 481.2 |
| C-H | COC(=O)c1c[c]c2ccc(C3CC3)cc2n1 + [H] (hydrogen atom) | 471.0 |
| C-H | COC(=O)c1ccc2[c]cc(C3CC3)cc2n1 + [H] (hydrogen atom) | 472.0 |
| C-H | COC(=O)c1ccc2c[c]c(C3CC3)cc2n1 + [H] (hydrogen atom) | 469.5 |
| C-H | COC(=O)c1ccc2ccc([C]3CC3)cc2n1 + [H] (hydrogen atom) | 405.9 |
| C-H | COC(=O)c1ccc2ccc(C3[CH]C3)cc2n1 + [H] (hydrogen atom) | 453.2 |
| C-H | COC(=O)c1ccc2ccc(C3CC3)[c]c2n1 + [H] (hydrogen atom) | 480.5 |